## Computed conformers of CCOc1cc(/C=N/O)ccn1 (gas phase, atoms numbered as in the SMILES, hydrogens last, ±0.004 eV)

conformer: shape | ΔE (eV)
1: C1-C2-O3-C4 180°; C2-O3-C4-C5 -180°; C5-C6-C7-N8 -180°; C7-N8-O9-H20 -180° | 0.000
2: C1-C2-O3-C4 -81°; C2-O3-C4-C5 179°; C5-C6-C7-N8 179°; C7-N8-O9-H20 180° | 0.018
3: C1-C2-O3-C4 -180°; C2-O3-C4-C5 180°; C5-C6-C7-N8 -1°; C7-N8-O9-H20 180° | 0.024
4: C1-C2-O3-C4 -82°; C2-O3-C4-C5 179°; C5-C6-C7-N8 -1°; C7-N8-O9-H20 -180° | 0.042